Vibrations, calculated (isolated molecules, harmonic)

**C[C@@H]1CCC[C@@H]2CSCCC[C@H]2[C@@H](O[C@@H](C)OC(F)(F)F)C1, C16H27F3O2S**

Vibrational wavenumbers, cm⁻¹: 19, 34, 37, 50, 63, 79, 98, 124, 139, 151, 180, 193, 216, 226, 242, 247, 258, 265, 276, 304, 322, 336, 350, 379, 399, 414, 433, 447, 457, 472, 489, 501, 528, 583, 606, 615, 635, 672, 675, 703, 727, 797, 803, 813, 833, 844, 867, 882, 896, 902, 921, 937, 958, 969, 980, 996, 1000, 1030, 1043, 1051, 1060, 1084, 1096, 1112, 1113, 1123, 1134, 1149, 1154, 1167, 1177, 1183, 1201, 1208, 1225, 1242, 1248, 1261, 1269, 1279, 1290, 1300, 1310, 1315, 1329, 1336, 1342, 1346, 1363, 1369, 1376, 1386, 1392, 1392, 1394, 1398, 1405, 1410, 1417, 1421, 1434, 1446, 1464, 1467, 1485, 1485, 1489, 1494, 1498, 1498, 1500, 1506, 1512, 1517, 3006, 3010, 3012, 3015, 3021, 3023, 3026, 3029, 3034, 3036, 3043, 3046, 3048, 3052, 3060, 3062, 3062, 3067, 3071, 3074, 3087, 3096, 3098, 3098, 3118, 3149, 3157
Zero-point energy: 1110 kJ/mol
Entropy at 298.15 K (vibrations below 60 cm^-1 counted as 60): 642.4 J/(mol K)
Rotational constants (GHz): 0.388, 0.161, 0.127

**C[C@@H]1CCC[C@@H]2N[C@H](F)[C@@H](NN)CN[C@H]2C1, C11H23FN4**

Vibrational wavenumbers, cm⁻¹: 51, 54, 86, 111, 123, 163, 205, 234, 250, 253, 266, 289, 297, 317, 326, 355, 383, 392, 414, 443, 466, 484, 517, 525, 602, 619, 656, 692, 768, 785, 794, 815, 856, 896, 905, 941, 952, 968, 976, 996, 997, 1021, 1050, 1055, 1078, 1097, 1117, 1127, 1131, 1137, 1154, 1174, 1184, 1193, 1211, 1227, 1233, 1244, 1268, 1283, 1302, 1311, 1318, 1334, 1337, 1347, 1354, 1368, 1372, 1379, 1388, 1389, 1400, 1410, 1414, 1418, 1442, 1488, 1492, 1499, 1500, 1503, 1506, 1508, 1511, 1514, 1516, 1676, 3007, 3008, 3013, 3015, 3017, 3022, 3025, 3027, 3035, 3050, 3062, 3071, 3080, 3083, 3084, 3096, 3098, 3111, 3468, 3504, 3509, 3541, 3581
Zero-point energy: 931 kJ/mol
Entropy at 298.15 K (vibrations below 60 cm^-1 counted as 60): 516.2 J/(mol K)
Rotational constants (GHz): 0.999, 0.304, 0.260